# Enthalpies of homolysis of C#CN1CCOC(C)C1, computed (gas phase, 298.15 K, machine-learned potential, ±0.5 kcal/mol)

bond: radicals formed, enthalpy of homolysis (kcal/mol)
C-C: C#CN1C[CH]OCC1 + methyl radical ([CH3]), 90.2
C-H: C#CN1[CH]COC(C)C1 + hydrogen atom ([H]), 94.5
C-H: C#CN1[CH]C(C)OCC1 + hydrogen atom ([H]), 94.6
C-H: C#CN1CCO[C](C)C1 + hydrogen atom ([H]), 96.2
C-H: C#CN1C[CH]OC(C)C1 + hydrogen atom ([H]), 97.4
C-H: C#CN1CCOC([CH2])C1 + hydrogen atom ([H]), 103.0
C-H: [C]#CN1CCOC(C)C1 + hydrogen atom ([H]), 113.6
C-N: [C]#C + CC1C[N]CCO1, 114.2